## Geometry and vibrations (computed, gas phase, Å, at the energy minimum)

### CN1C=CNC=C1, C5H8N2

15
CN1C=CNC=C1
C 0.844 1.486 -0.464
N -0.381 -0.197 0.747
C -0.207 1.129 0.277
C 0.325 -1.134 -0.049
N 1.849 0.551 -0.812
H -2.190 0.153 1.712
H -2.378 -0.573 0.101
H -0.946 1.849 0.588
H -0.005 -2.159 0.010
H 2.330 0.788 -1.664
H 1.939 -1.511 -1.354
H -1.790 -1.546 1.467
C 1.377 -0.784 -0.792
H 0.995 2.507 -0.774
C -1.762 -0.559 1.009

Harmonic vibrations (cm^-1): 86, 218, 299, 357, 481, 503, 586, 671, 672, 704, 718, 824, 880, 888, 972, 1024, 1036, 1083, 1156, 1203, 1214, 1232, 1333, 1363, 1440, 1462, 1476, 1500, 1517, 1689, 1756, 2976, 3090, 3134, 3219, 3222, 3242, 3244, 3591
Zero-point energy: 80.1 kcal/mol
Entropy at 298.15 K (vibrations below 60 cm^-1 counted as 60): 330.6 J/(mol K)
Rotational constants (GHz): 5.644, 2.564, 1.817

### C[C@@H]1CC[C@@H](C#N)C[C@@H]1C(=O)Nc1ccccn1, C14H17N3O

35
C[C@@H]1CC[C@@H](C#N)C[C@@H]1C(=O)Nc1ccccn1
H 2.260 1.738 0.860
C -1.268 0.977 -2.605
H 0.129 -4.517 4.571
C 1.457 -3.457 3.261
H 0.047 -0.737 -2.725
H -1.900 -3.471 3.540
H -1.965 0.466 -1.941
H -1.598 -1.847 1.666
H -0.603 3.670 -0.546
H 0.784 0.785 -3.199
C -0.666 2.611 -0.803
H 0.611 1.721 1.493
C 0.212 -3.809 3.761
N 0.852 -1.162 0.679
H -2.201 2.900 -2.301
C 0.541 -2.043 1.722
H -0.560 2.982 -2.926
C 0.112 0.322 -2.473
C -0.909 -3.226 3.184
C -1.756 0.823 -3.978
N -2.118 0.713 -5.071
C 0.015 -0.368 -0.054
C 1.268 2.179 0.751
H 2.361 -3.882 3.676
O -1.196 -0.349 0.101
H 1.386 2.492 -1.361
C -0.760 -2.322 2.144
C -1.208 2.458 -2.218
C 0.723 0.502 -1.078
N 1.630 -2.591 2.261
H 1.841 -1.103 0.506
H -1.352 2.143 -0.094
H 1.345 3.240 0.986
C 0.718 1.985 -0.655
H 1.767 0.180 -1.133

Harmonic vibrations (cm^-1): 15, 39, 70, 75, 88, 128, 153, 162, 209, 233, 253, 261, 292, 318, 331, 356, 367, 416, 448, 474, 505, 529, 552, 566, 620, 630, 648, 757, 758, 770, 790, 796, 834, 858, 902, 910, 915, 951, 972, 984, 991, 1008, 1017, 1028, 1033, 1064, 1069, 1098, 1120, 1128, 1133, 1166, 1167, 1188, 1221, 1246, 1269, 1280, 1290, 1307, 1330, 1335, 1341, 1343, 1354, 1374, 1405, 1408, 1418, 1429, 1472, 1487, 1491, 1493, 1502, 1503, 1511, 1558, 1630, 1645, 1737, 2288, 3005, 3028, 3031, 3032, 3042, 3043, 3082, 3088, 3093, 3101, 3102, 3113, 3181, 3196, 3219, 3259, 3621
Zero-point energy: 184.5 kcal/mol
Entropy at 298.15 K (vibrations below 60 cm^-1 counted as 60): 535.2 J/(mol K)
Rotational constants (GHz): 0.905, 0.206, 0.187

### C[C@@H]1CC[C@@H](C#N)C[C@H]1C(=O)Nc1ccccn1, C14H17N3O

35
C[C@@H]1CC[C@@H](C#N)C[C@H]1C(=O)Nc1ccccn1
C 1.588 -2.342 2.597
H 2.310 0.472 0.703
H -0.318 0.536 -3.349
C -1.921 3.910 -2.628
C -0.007 0.040 -0.639
H -0.773 1.783 0.107
H -2.193 -1.308 0.008
H 2.211 -1.195 0.149
C -0.775 1.497 -3.188
N 4.852 -1.162 2.484
H -0.044 0.355 1.491
C 3.701 -1.079 2.408
H -2.120 4.192 -4.746
C -0.356 -1.732 1.089
N -1.524 3.152 -1.605
C -1.197 2.308 -4.230
H -2.371 4.858 -2.362
H -0.306 -1.542 3.229
C 2.244 -0.991 2.295
H 1.868 -2.674 3.596
H 1.908 -0.263 3.040
O 0.244 -0.674 -1.593
H -2.345 -2.571 1.227
C 1.846 -0.495 0.903
H 1.972 -3.080 1.890
C 0.324 -0.393 0.778
H -1.066 1.977 -5.251
H -0.009 -2.443 0.334
N -0.579 1.277 -0.740
C 0.076 -2.229 2.466
C -1.782 3.538 -3.956
C -1.870 -1.616 1.002
H -2.241 -0.883 1.723
H -0.385 -3.198 2.661
C -0.965 1.976 -1.890

Harmonic vibrations (cm^-1): 14, 38, 66, 71, 83, 116, 152, 171, 200, 213, 237, 259, 287, 318, 353, 360, 363, 416, 416, 451, 510, 527, 552, 567, 613, 625, 631, 756, 760, 777, 792, 795, 850, 865, 884, 911, 939, 945, 970, 985, 998, 1009, 1017, 1034, 1051, 1069, 1072, 1091, 1120, 1122, 1148, 1158, 1166, 1188, 1206, 1254, 1271, 1276, 1306, 1309, 1313, 1332, 1336, 1347, 1360, 1373, 1398, 1398, 1411, 1418, 1472, 1490, 1493, 1494, 1503, 1507, 1510, 1558, 1630, 1645, 1749, 2290, 3005, 3009, 3026, 3031, 3041, 3045, 3050, 3077, 3098, 3101, 3102, 3116, 3181, 3197, 3218, 3257, 3622
Zero-point energy: 184.3 kcal/mol
Entropy at 298.15 K (vibrations below 60 cm^-1 counted as 60): 539.8 J/(mol K)
Rotational constants (GHz): 0.899, 0.188, 0.172

### C[C@@H]1CC[C@H](C#N)C[C@@H]1C(=O)Nc1ccccn1, C14H17N3O

35
C[C@@H]1CC[C@H](C#N)C[C@@H]1C(=O)Nc1ccccn1
H -1.036 1.522 2.077
C -3.287 -0.737 0.850
C 2.639 -0.482 -1.144
H -0.783 2.948 1.075
C 4.349 -0.078 -2.600
C 3.498 -1.023 -0.185
H -0.713 1.575 -0.961
H 3.107 -1.383 0.750
C -1.209 1.173 -0.072
H 6.336 -0.620 -1.998
C -4.079 -1.402 1.887
H 5.546 -1.486 0.216
C -2.707 1.453 -0.219
H 0.794 0.014 -1.780
H -4.603 0.970 0.698
C -0.979 -0.354 -0.052
C 5.292 -0.593 -1.725
N 3.045 -0.018 -2.326
H 4.644 0.306 -3.568
H 0.470 1.715 1.196
O 0.949 -1.143 1.152
N -4.699 -1.910 2.720
H -2.880 2.530 -0.197
C 4.848 -1.072 -0.498
C -0.606 1.875 1.141
N 1.255 -0.375 -0.974
H -3.042 1.098 -1.198
H -3.294 1.167 1.847
H -1.293 -0.745 -1.027
H -1.471 -0.713 2.017
H -1.627 -2.120 0.998
C 0.496 -0.680 0.124
C -1.798 -1.045 1.032
H -3.617 -1.140 -0.113
C -3.543 0.774 0.860

Harmonic vibrations (cm^-1): 22, 38, 59, 69, 86, 123, 137, 183, 200, 213, 243, 250, 284, 301, 356, 374, 392, 416, 431, 466, 519, 528, 547, 600, 613, 630, 638, 701, 758, 784, 793, 797, 834, 863, 878, 910, 941, 947, 962, 984, 999, 1004, 1017, 1017, 1030, 1066, 1069, 1096, 1109, 1120, 1139, 1162, 1166, 1184, 1216, 1247, 1266, 1276, 1292, 1307, 1324, 1326, 1333, 1352, 1360, 1382, 1386, 1398, 1419, 1428, 1471, 1487, 1490, 1493, 1503, 1513, 1514, 1558, 1629, 1645, 1754, 2290, 3005, 3018, 3028, 3032, 3043, 3054, 3072, 3079, 3102, 3116, 3117, 3126, 3180, 3196, 3218, 3257, 3612
Zero-point energy: 184.4 kcal/mol
Entropy at 298.15 K (vibrations below 60 cm^-1 counted as 60): 538.9 J/(mol K)
Rotational constants (GHz): 1.149, 0.182, 0.169

### C#C[C@@H]1CN[C@@H](OC)C[C@@H]1NC(=O)N1CCCSC1, C13H21N3O2S

40
C#C[C@@H]1CN[C@@H](OC)C[C@@H]1NC(=O)N1CCCSC1
N -0.657 0.258 0.071
C -0.854 -1.742 -1.289
C -1.399 2.901 0.257
H -2.708 -3.414 -0.009
O 0.067 0.292 2.237
C 1.754 -2.643 -0.460
H -1.935 -1.716 -1.152
H -2.515 -4.603 -1.316
H -2.001 2.253 -0.373
H -0.807 -3.588 -2.403
C -2.134 -4.283 -0.340
H -0.930 3.769 2.708
H -2.037 3.699 0.638
C 1.018 3.714 1.770
H 1.368 -4.125 -1.810
S -0.107 3.658 -0.781
H 1.743 2.954 1.474
N 1.053 -3.184 -1.621
H 1.560 5.043 0.144
C -0.429 0.873 1.285
H -2.277 -5.088 0.376
C 1.360 -1.182 -0.244
C 2.147 0.449 -2.204
O -0.751 -4.018 -0.397
H -0.432 -1.643 0.816
C -0.207 3.025 2.366
H 1.801 -0.836 0.692
H 1.482 4.338 2.537
H 1.526 -3.193 0.459
C 0.669 4.587 0.571
H 2.458 1.109 -2.975
C 1.817 -0.311 -1.327
C -0.371 -3.174 -1.487
H 2.824 -2.712 -0.647
H -0.010 5.390 0.867
N -0.869 2.182 1.380
H 0.068 2.397 3.207
C -0.172 -1.101 -0.091
H -0.493 0.845 -0.736
H -0.618 -1.181 -2.195

Harmonic vibrations (cm^-1): 20, 34, 47, 63, 72, 91, 100, 113, 134, 157, 195, 228, 242, 262, 273, 316, 318, 345, 381, 383, 414, 420, 445, 456, 497, 516, 552, 595, 627, 635, 644, 655, 664, 676, 706, 721, 783, 790, 828, 845, 852, 881, 892, 918, 932, 944, 987, 991, 1032, 1046, 1058, 1086, 1090, 1116, 1125, 1154, 1160, 1175, 1185, 1188, 1209, 1214, 1239, 1247, 1268, 1280, 1295, 1300, 1311, 1319, 1329, 1333, 1353, 1372, 1379, 1394, 1399, 1409, 1432, 1437, 1472, 1476, 1479, 1484, 1487, 1502, 1506, 1508, 1513, 1521, 1541, 1731, 2167, 2996, 3008, 3013, 3036, 3037, 3039, 3051, 3056, 3058, 3069, 3090, 3097, 3102, 3110, 3112, 3135, 3143, 3152, 3462, 3550, 3554
Zero-point energy: 214.2 kcal/mol
Entropy at 298.15 K (vibrations below 60 cm^-1 counted as 60): 590.1 J/(mol K)
Rotational constants (GHz): 0.685, 0.192, 0.178

### C#C[C@@H]1CN[C@@H](OC)C[C@H]1NC(=O)N1CCCSC1, C13H21N3O2S

40
C#C[C@@H]1CN[C@@H](OC)C[C@H]1NC(=O)N1CCCSC1
N -0.355 0.199 -0.707
S -3.475 -2.964 -0.486
H 1.296 3.149 -3.707
H -3.184 -2.433 -2.811
C 1.412 1.805 -0.230
C 1.356 2.345 -1.587
H -1.729 -3.159 -2.079
N -1.961 -1.116 -1.793
H 0.711 2.367 0.397
O 2.536 -0.433 3.092
C -0.757 -1.061 -1.110
H -5.214 -1.660 0.425
H 1.691 -0.239 -0.824
O -0.095 -2.057 -0.882
H -2.501 0.912 -1.705
C -3.854 -0.220 -0.457
C -2.969 -0.068 -1.690
H -5.264 -1.604 -1.336
H 3.222 -0.543 1.157
H -3.586 -0.133 -2.590
H 4.343 0.424 3.657
N 2.930 1.419 1.717
C 2.822 1.958 0.373
H 0.396 0.350 1.874
H 0.848 -1.247 1.260
H 2.332 1.944 2.348
C 3.849 -0.546 3.610
C 1.318 2.768 -2.716
C 1.102 -0.190 1.238
C -2.525 -2.437 -1.943
H 3.755 -0.962 4.608
H -0.627 0.950 -1.322
H -4.575 0.601 -0.440
C 2.506 0.024 1.771
C 1.001 0.330 -0.191
H 3.534 1.436 -0.270
C -4.602 -1.548 -0.468
H 4.448 -1.220 2.992
H -3.238 -0.149 0.440
H 3.104 3.009 0.383

Harmonic vibrations (cm^-1): 25, 29, 58, 65, 71, 97, 106, 118, 131, 167, 182, 208, 221, 258, 278, 302, 328, 339, 344, 377, 412, 438, 449, 472, 486, 494, 534, 552, 569, 588, 623, 650, 656, 658, 685, 730, 780, 810, 836, 842, 861, 881, 913, 938, 960, 986, 994, 1033, 1050, 1055, 1062, 1098, 1102, 1112, 1135, 1154, 1166, 1174, 1182, 1188, 1198, 1213, 1236, 1250, 1276, 1287, 1296, 1302, 1306, 1311, 1332, 1333, 1353, 1377, 1383, 1395, 1397, 1399, 1410, 1425, 1456, 1470, 1474, 1480, 1482, 1493, 1496, 1501, 1511, 1523, 1534, 1741, 2166, 2964, 3008, 3015, 3021, 3031, 3035, 3035, 3044, 3046, 3062, 3091, 3093, 3109, 3111, 3126, 3132, 3148, 3170, 3459, 3485, 3587
Zero-point energy: 213.9 kcal/mol
Entropy at 298.15 K (vibrations below 60 cm^-1 counted as 60): 594.1 J/(mol K)
Rotational constants (GHz): 0.534, 0.183, 0.151